Calculated conformers (gas phase, atoms numbered as in the SMILES, hydrogens last, from a machine-learned potential, ±0.4 kJ/mol)

**COC(=O)[C@@]1(C#Cc2ccn[nH]2)CC[C@@H](S[C@@H](O)[Si](C)(C)C)N1**

| conformer | shape | energy above the lowest (kJ/mol) |
| --- | --- | --- |
| 1 | C1-O2-C3-O4 -1°; O2-C3-C5-C6 -67°; C14-C15-S16-C17 63°; C15-S16-C17-O18 74°; S16-C17-O18-H36 -53°; hydrogen bond O18-H···N23 2.06 Å | 0.0 |
| 2 | C1-O2-C3-O4 0°; O2-C3-C5-C6 -51°; C14-C15-S16-C17 65°; C15-S16-C17-O18 74°; S16-C17-O18-H36 -71°; hydrogen bond O18-H···O4 2.23 Å; hydrogen bond O18-H···N23 2.28 Å | 2.8 |
| 3 | C1-O2-C3-O4 -2°; O2-C3-C5-C6 -65°; C14-C15-S16-C17 60°; C15-S16-C17-O18 85°; S16-C17-O18-H36 -91°; hydrogen bond O18-H···O4 1.87 Å | 5.7 |
| 4 | C1-O2-C3-O4 -5°; O2-C3-C5-C6 75°; C14-C15-S16-C17 166°; C15-S16-C17-O18 -73°; S16-C17-O18-H36 57°; hydrogen bond O18-H···N23 2.06 Å | 6.4 |
| 5 | C1-O2-C3-O4 -5°; O2-C3-C5-C6 73°; C14-C15-S16-C17 167°; C15-S16-C17-O18 -74°; S16-C17-O18-H36 57°; hydrogen bond O18-H···N23 2.07 Å | 6.6 |

**COC(=O)[C@@]1(C#Cc2ccn[nH]2)CC[C@@H](S[C@H](O)[Si](C)(C)C)N1**

| conformer | shape | energy above the lowest (kJ/mol) |
| --- | --- | --- |
| 1 | C1-O2-C3-O4 -4°; O2-C3-C5-C6 74°; C14-C15-S16-C17 170°; C15-S16-C17-O18 -77°; S16-C17-O18-H36 56°; hydrogen bond O18-H···N23 2.11 Å | 0.0 |
| 2 | C1-O2-C3-O4 0°; O2-C3-C5-C6 -39°; C14-C15-S16-C17 -176°; C15-S16-C17-O18 -68°; S16-C17-O18-H36 52°; hydrogen bond O18-H···N23 2.05 Å; hydrogen bond N23-H···O4 2.18 Å | 3.0 |
| 3 | C1-O2-C3-O4 -2°; O2-C3-C5-C6 86°; C14-C15-S16-C17 -75°; C15-S16-C17-O18 -68°; S16-C17-O18-H36 -53° | 14.8 |
| 4 | C1-O2-C3-O4 -1°; O2-C3-C5-C6 -64°; C14-C15-S16-C17 -80°; C15-S16-C17-O18 -69°; S16-C17-O18-H36 179° | 21.3 |
| 5 | C1-O2-C3-O4 1°; O2-C3-C5-C6 85°; C14-C15-S16-C17 54°; C15-S16-C17-O18 -77°; S16-C17-O18-H36 -51° | 21.6 |

**COC(=O)[C@@]1(C#Cc2ccn[nH]2)CC[C@H](S[C@@H](O)[Si](C)(C)C)N1**

| conformer | shape | energy above the lowest (kJ/mol) |
| --- | --- | --- |
| 1 | C1-O2-C3-O4 -1°; O2-C3-C5-C6 -53°; C14-C15-S16-C17 -94°; C15-S16-C17-O18 56°; S16-C17-O18-H36 -73°; hydrogen bond N12-H···O18 2.06 Å; hydrogen bond N23-H···O4 2.20 Å | 0.0 |
| 2 | C1-O2-C3-O4 -1°; O2-C3-C5-C6 -54°; C14-C15-S16-C17 -67°; C15-S16-C17-O18 -10°; S16-C17-O18-H36 -35°; hydrogen bond N12-H···O18 1.99 Å; hydrogen bond O18-H···N23 1.89 Å; hydrogen bond N23-H···O4 2.20 Å | 8.7 |
| 3 | C1-O2-C3-O4 -1°; O2-C3-C5-C6 59°; C14-C15-S16-C17 -45°; C15-S16-C17-O18 86°; S16-C17-O18-H36 48° | 13.5 |
| 4 | C1-O2-C3-O4 0°; O2-C3-C5-C6 -44°; C14-C15-S16-C17 175°; C15-S16-C17-O18 67°; S16-C17-O18-H36 -55°; hydrogen bond O18-H···N23 2.06 Å | 14.2 |
| 5 | C1-O2-C3-O4 -1°; O2-C3-C5-C6 -56°; C14-C15-S16-C17 85°; C15-S16-C17-O18 69°; S16-C17-O18-H36 50°; hydrogen bond N23-H···O4 2.21 Å | 24.1 |

**COC(=O)[C@@]1(C#Cc2ccn[nH]2)CC[C@H](S[C@H](O)[Si](C)(C)C)N1**

| conformer | shape | energy above the lowest (kJ/mol) |
| --- | --- | --- |
| 1 | C1-O2-C3-O4 -1°; O2-C3-C5-C6 -51°; C14-C15-S16-C17 -69°; C15-S16-C17-O18 -74°; S16-C17-O18-H36 48°; hydrogen bond N12-H···O18 2.02 Å; hydrogen bond O18-H···N23 2.06 Å; hydrogen bond N23-H···O4 2.17 Å | 0.0 |
| 2 | C1-O2-C3-O4 0°; O2-C3-C5-C6 142°; C14-C15-S16-C17 -68°; C15-S16-C17-O18 -75°; S16-C17-O18-H36 49°; hydrogen bond N12-H···O18 2.02 Å; hydrogen bond O18-H···N23 2.09 Å | 10.8 |
| 3 | C1-O2-C3-O4 -2°; O2-C3-C5-C6 -69°; C14-C15-S16-C17 -63°; C15-S16-C17-O18 -73°; S16-C17-O18-H36 49°; hydrogen bond O18-H···N23 2.03 Å | 24.0 |
| 4 | C1-O2-C3-O4 -1°; O2-C3-C5-C6 -55°; C14-C15-S16-C17 -173°; C15-S16-C17-O18 -76°; S16-C17-O18-H36 -53°; hydrogen bond N23-H···O4 2.14 Å | 26.3 |
| 5 | C1-O2-C3-O4 2°; O2-C3-C5-C6 87°; C14-C15-S16-C17 -62°; C15-S16-C17-O18 -73°; S16-C17-O18-H36 51°; hydrogen bond O18-H···N23 2.03 Å | 27.6 |

**COC(=O)[C@@]1(C#Cc2ccnnc2)C[C@@H](NN)C[C@@H]1SCO**

| conformer | shape | energy above the lowest (kJ/mol) |
| --- | --- | --- |
| 1 | C1-O2-C3-O4 -1°; O2-C3-C5-C6 -35°; C14-C15-N16-N17 -173°; C15-N16-N17-H33 -155°; C18-C19-S20-C21 172°; hydrogen bond O22-H···O4 1.96 Å | 0.0 |
| 2 | C1-O2-C3-O4 -1°; O2-C3-C5-C6 -48°; C14-C15-N16-N17 -56°; C15-N16-N17-H33 32°; C18-C19-S20-C21 107°; hydrogen bond O22-H···O4 2.10 Å | 8.8 |
| 3 | C1-O2-C3-O4 4°; O2-C3-C5-C6 -68°; C14-C15-N16-N17 -74°; C15-N16-N17-H33 -85°; C18-C19-S20-C21 68° | 10.2 |
| 4 | C1-O2-C3-O4 1°; O2-C3-C5-C6 54°; C14-C15-N16-N17 176°; C15-N16-N17-H33 83°; C18-C19-S20-C21 77° | 11.2 |
| 5 | C1-O2-C3-O4 1°; O2-C3-C5-C6 59°; C14-C15-N16-N17 66°; C15-N16-N17-H33 -89°; C18-C19-S20-C21 153° | 12.4 |

**COC(=O)[C@@]1(C#Cc2ccnnc2)C[C@@H](NN)C[C@H]1SCO**

| conformer | shape | energy above the lowest (kJ/mol) |
| --- | --- | --- |
| 1 | C1-O2-C3-O4 -3°; O2-C3-C5-C6 23°; C14-C15-N16-N17 180°; C15-N16-N17-H33 153°; C18-C19-S20-C21 -174° | 0.0 |
| 2 | C1-O2-C3-O4 -3°; O2-C3-C5-C6 20°; C14-C15-N16-N17 -68°; C15-N16-N17-H33 154°; C18-C19-S20-C21 -168° | 8.5 |
| 3 | C1-O2-C3-O4 -4°; O2-C3-C5-C6 11°; C14-C15-N16-N17 -180°; C15-N16-N17-H33 -32°; C18-C19-S20-C21 25°; hydrogen bond O22-H···O4 1.90 Å | 13.2 |
| 4 | C1-O2-C3-O4 -1°; O2-C3-C5-C6 63°; C14-C15-N16-N17 -169°; C15-N16-N17-H33 -89°; C18-C19-S20-C21 -137° | 14.8 |
| 5 | C1-O2-C3-O4 -4°; O2-C3-C5-C6 45°; C14-C15-N16-N17 -62°; C15-N16-N17-H33 87°; C18-C19-S20-C21 50°; hydrogen bond O22-H···O4 1.88 Å | 15.0 |